## Geometry (calculated, isolated molecules, Å, at the energy minimum)

### O=C(/C=C\[C@@H](O)Oc1ccccc1)[C@@H]1CO1, C12H12O4

Rotational constants (GHz): 1.090, 0.281, 0.247

28
O=C(/C=C\[C@@H](O)Oc1ccccc1)[C@@H]1CO1
C 0.929 -0.887 -2.013
H -2.699 -0.993 -1.894
H 1.376 1.501 -1.262
O 2.050 0.927 -0.859
C -3.120 -0.150 -2.428
C 0.643 -0.216 1.518
H -1.373 -0.779 1.940
C -2.230 0.944 -2.842
C -0.066 -0.380 -2.751
H 1.128 -0.007 5.346
H 2.245 -0.978 -0.326
H 3.004 0.506 3.818
C -0.247 -0.420 3.744
H -2.627 1.945 -2.949
O -0.278 1.855 -1.937
C 0.990 -0.066 4.276
C 2.042 0.217 3.418
H -1.078 -0.641 4.400
C -0.788 0.878 -2.459
O 0.368 -0.329 0.179
O -2.700 -0.021 -3.780
C 1.467 -0.322 -0.718
H -0.412 -0.923 -3.620
C -0.422 -0.499 2.371
H 2.695 0.421 1.380
C 1.881 0.152 2.035
H -4.161 0.077 -2.244
H 1.382 -1.812 -2.344

### O=C(/C=C\[C@@H](O)Oc1ccccc1)CO, C11H12O4

Rotational constants (GHz): 1.238, 0.292, 0.267

27
O=C(/C=C\[C@@H](O)Oc1ccccc1)CO
H -1.521 -3.506 0.533
H -1.167 4.563 -0.125
C -0.505 -2.602 -1.152
H -2.475 -2.798 -1.912
C -1.490 -3.239 -2.101
H -1.697 2.141 -0.238
O -1.114 -3.070 -3.433
H 2.672 3.619 1.516
O -0.218 0.234 0.472
C 0.184 1.542 0.575
C -0.746 2.485 0.142
C 1.709 3.307 1.137
C 0.551 -0.741 1.153
H -0.287 -2.572 -3.415
H 1.025 5.308 0.769
H -0.712 -2.156 2.274
C -0.815 -2.723 0.284
H 1.559 -1.375 -0.333
C -0.361 -1.942 1.273
H -1.561 -4.303 -1.847
H 2.165 1.218 1.354
H 0.790 -0.370 2.151
C 1.422 1.944 1.066
C 0.789 4.255 0.714
O 0.481 -2.048 -1.611
C -0.441 3.836 0.211
O 1.764 -1.008 0.543